Reaction thermochemistry (computed, gas phase, 298.15 K, ±2 kJ/mol)

{"reaction": "CC(Cl)OCN + hydrogen chloride, Cl ⇌ CCOCN + chlorine, ClCl", "reaction_enthalpy_kj_per_mol": 146.2}
{"reaction": "CCOC(N)Cl + hydrogen chloride, Cl ⇌ CCOCN + chlorine, ClCl", "reaction_enthalpy_kj_per_mol": 147.3}
{"reaction": "ethane, CC + COCN ⇌ CCOCN + methane, C", "reaction_enthalpy_kj_per_mol": -23.6}
{"reaction": "O=[N+]([O-])CC=CCCCCl ⇌ C=CCC=CC[N+](=O)[O-] + hydrogen chloride, Cl", "reaction_enthalpy_kj_per_mol": 64.2}
{"reaction": "C=CCCCC[N+](=O)[O-] ⇌ C=CCC=CC[N+](=O)[O-] + hydrogen, [H][H]", "reaction_enthalpy_kj_per_mol": 126.2}
{"reaction": "C=CCC=CC + nitromethane, C[N+](=O)[O-] ⇌ C=CCC=CC[N+](=O)[O-] + methane, C", "reaction_enthalpy_kj_per_mol": -13.9}
{"reaction": "O=[N+]([O-])CC=CCC(Br)CBr ⇌ C=CCC=CC[N+](=O)[O-] + bromine, BrBr", "reaction_enthalpy_kj_per_mol": 128.3}